Enthalpies of isomers (calculated, isolated molecules, 298.15 K):

C3H2F3NO (±1.5 kJ/mol)

| isomer | relative enthalpy (kJ/mol) |
| --- | --- |
| O=C=NCC(F)(F)F | 0 |
| [C-]#[N+]COC(F)(F)F | 143 |

C12H17N2O3P (±1.2 kJ/mol)

| isomer | relative enthalpy (kJ/mol) |
| --- | --- |
| CO/C(Cc1ccc([N+](=O)[O-])cc1)=N/CP(C)C | 0 |
| CO/C(Cc1ccc([N+](=O)[O-])cc1)=N\CP(C)C | 24 |

C9H16O (±0.8 kJ/mol)

| isomer | relative enthalpy (kJ/mol) |
| --- | --- |
| CC(C)[C@@H]1CC[C@@H](C)C1=O | 0 |
| CC(C)[C@@H]1CC[C@H](C)C1=O | 3 |

C6H11FO2S (±0.8 kJ/mol)

| isomer | relative enthalpy (kJ/mol) |
| --- | --- |
| O[C@@H](F)CO[C@H]1CCCS1 | 0 |
| O[C@@H](F)CO[C@@H]1CCCS1 | 2 |

C6H8O3S (±1.9 kJ/mol)

| isomer | relative enthalpy (kJ/mol) |
| --- | --- |
| C#CCCOC(=O)OCS | 0 |
| C#CC/C(O)=C/S(C)(=O)=O | 69 |

C11H16BClO4 (±1.1 kJ/mol)

| isomer | relative enthalpy (kJ/mol) |
| --- | --- |
| C[C@@H]1C[C@H](B(O)O)[C@@H](Cl)[C@@](C#CCO)(C=O)C1 | 0 |
| C[C@@H]1C[C@@H](B(O)O)[C@@H](Cl)[C@@](C#CCO)(C=O)C1 | 0 |
| C[C@@H]1C[C@@H](B(O)O)[C@H](Cl)[C@@](C#CCO)(C=O)C1 | 9 |
| C[C@@H]1C[C@@H](B(O)O)[C@H](Cl)[C@](C#CCO)(C=O)C1 | 14 |

C10H15N3OS (±1 kJ/mol)

| isomer | relative enthalpy (kJ/mol) |
| --- | --- |
| C[C@@H]1CCC[C@@H]2C[C@@H](Oc3nnns3)[C@@H]21 | 0 |
| C[C@@H]1CCC[C@@H]2C[C@H](Oc3nnns3)[C@@H]21 | 13 |
| C[C@@H]1CCC[C@@H]2C[C@H](Oc3nnns3)[C@H]21 | 20 |
| C[C@@H]1CCC[C@@H]2C[C@@H](Oc3nnns3)[C@H]21 | 30 |

C8H12O2 (±0.8 kJ/mol)

| isomer | relative enthalpy (kJ/mol) |
| --- | --- |
| O=C(O)[C@@H]1CC[C@@H]2CC[C@@H]21 | 0 |
| O=C(O)[C@@H]1CC[C@H]2CC[C@H]21 | 11 |
| O=C(O)[C@@H]1CC[C@H]2CC[C@@H]21 | 85 |
| O=C(O)[C@@H]1CC[C@@H]2CC[C@H]21 | 85 |